## Conformers of NCNC(=O)NCF (calculated, gas phase, atoms numbered as in the SMILES, hydrogens last, ±0.1 kcal/mol)

| conformer | shape | relative energy (kcal/mol) |
| --- | --- | --- |
| 1 | H9-N1-C2-N3 177°; N1-C2-N3-C4 -76°; C2-N3-C4-O5 -151°; N3-C4-N6-C7 -173°; C4-N6-C7-F8 97°; hydrogen bond N6-H···N1 2.09 Å | 0.00 |
| 2 | H9-N1-C2-N3 -55°; N1-C2-N3-C4 -73°; C2-N3-C4-O5 6°; N3-C4-N6-C7 -3°; C4-N6-C7-F8 72° | 0.01 |
| 3 | H9-N1-C2-N3 -167°; N1-C2-N3-C4 -72°; C2-N3-C4-O5 -6°; N3-C4-N6-C7 2°; C4-N6-C7-F8 -73° | 0.38 |
| 4 | H9-N1-C2-N3 164°; N1-C2-N3-C4 175°; C2-N3-C4-O5 -6°; N3-C4-N6-C7 1°; C4-N6-C7-F8 -72° | 1.94 |
| 5 | H9-N1-C2-N3 79°; N1-C2-N3-C4 -168°; C2-N3-C4-O5 8°; N3-C4-N6-C7 165°; C4-N6-C7-F8 -85° | 2.03 |

16
NCNC(=O)NCF conformer 1, 0.00 kcal/mol
N 1.74 -1.07 -0.33
C 1.69 0.21 0.37
N 0.58 0.22 1.30
C -0.73 0.39 0.89
O -1.57 0.89 1.60
N -0.98 -0.11 -0.37
C -2.22 0.11 -1.00
F -2.15 1.20 -1.87
H 2.49 -1.08 -1.01
H 1.91 -1.82 0.33
H 2.59 0.42 0.96
H 1.59 0.99 -0.39
H 0.74 0.69 2.17
H -0.25 -0.64 -0.81
H -2.49 -0.75 -1.61
H -2.97 0.34 -0.25

16
NCNC(=O)NCF conformer 2, 0.01 kcal/mol
N -2.29 0.23 -1.45
C -1.06 -0.51 -1.52
N -0.22 -0.42 -0.32
C 0.44 0.76 -0.09
O 0.27 1.76 -0.77
N 1.27 0.77 1.01
C 1.44 -0.30 1.90
F 2.17 -1.36 1.32
H -2.82 -0.05 -0.64
H -2.09 1.21 -1.36
H -1.27 -1.56 -1.66
H -0.50 -0.14 -2.38
H 0.26 -1.26 -0.03
H 1.90 1.56 1.04
H 0.48 -0.72 2.19
H 2.00 0.03 2.77

16
NCNC(=O)NCF conformer 3, 0.38 kcal/mol
N 2.11 1.36 -0.05
C 1.33 0.77 1.03
N 0.31 -0.12 0.51
C -0.76 0.48 -0.11
O -0.93 1.69 -0.15
N -1.67 -0.39 -0.66
C -1.59 -1.79 -0.58
F -0.58 -2.31 -1.40
H 2.94 1.80 0.32
H 1.55 2.08 -0.50
H 0.82 1.50 1.66
H 2.00 0.18 1.65
H 0.66 -0.95 0.06
H -2.32 0.03 -1.30
H -1.34 -2.11 0.43
H -2.53 -2.23 -0.91

16
NCNC(=O)NCF conformer 4, 1.94 kcal/mol
N 1.38 1.72 1.49
C 0.29 1.70 0.54
N 0.07 0.31 0.16
C -0.98 0.03 -0.66
O -1.80 0.85 -1.01
N -1.08 -1.30 -1.04
C -0.22 -2.32 -0.62
F 1.05 -2.23 -1.22
H 1.75 2.65 1.59
H 1.06 1.42 2.41
H -0.66 2.09 0.90
H 0.59 2.30 -0.33
H 0.92 -0.21 0.03
H -1.70 -1.46 -1.81
H -0.63 -3.29 -0.89
H -0.04 -2.26 0.46